Computed positions (Å) and forces (kJ/mol/Å, ±0.9), distorted molecules. Atoms in the order of the SMILES, hydrogens last

# COCOCOCCC(=O)O

Energy above the relaxed shape: 28.3 kJ/mol

{"atoms": ["C", "O", "C", "O", "C", "O", "C", "C", "C", "O", "O", "H", "H", "H", "H", "H", "H", "H", "H", "H", "H", "H", "H"],
 "positions": [[3.499, -1.725, -1.364], [2.156, -2.039, -1.179], [1.655, -1.643, 0.04], [1.567, -0.257, 0.161], [0.566, 0.313, -0.656], [-0.699, 0.126, -0.146], [-0.934, 0.732, 1.097], [-2.439, 0.804, 1.288], [-3.055, 1.774, 0.312], [-2.494, 2.739, -0.159], [-4.366, 1.524, 0.091], [3.626, -0.592, -1.315], [4.144, -2.135, -0.497], [3.826, -2.123, -2.282], [2.27, -1.989, 0.865], [0.659, -2.066, 0.109], [0.623, -0.044, -1.647], [0.798, 1.436, -0.661], [-0.508, 1.74, 1.099], [-0.483, 0.123, 1.915], [-2.9, -0.194, 1.155], [-2.682, 1.149, 2.291], [-4.689, 2.188, -0.497]],
 "forces": [[107.7, 173.7, 259.1], [-31.9, -65.1, -49.9], [-56.1, -6.5, 12.6], [18.3, 52.3, 3.7], [81.8, 251.1, 133.9], [-52.4, -66.9, -54.9], [3.3, -20.9, 78.8], [-3.3, -59.3, -47.0], [-1.2, 85.7, 0.7], [-26.1, -65.4, 14.1], [57.1, -95.6, 67.0], [5.4, -133.3, -32.9], [-84.3, 37.2, -121.6], [30.5, -36.9, -99.0], [21.9, 1.6, 12.0], [-15.4, -24.4, 1.2], [-21.5, -68.8, -97.5], [-14.8, -137.0, 2.6], [3.1, -7.0, 11.1], [-20.3, 49.3, -47.7], [25.4, 52.3, 8.3], [-1.3, 4.8, 8.2], [-26.1, 79.4, -62.9]]}

# O=C(O)C[C@H]1C[C@@H]2CCC[C@H]1C2

Energy above the relaxed shape: 454.3 kJ/mol

{"atoms": ["O", "C", "O", "C", "C", "C", "C", "C", "C", "C", "C", "C", "H", "H", "H", "H", "H", "H", "H", "H", "H", "H", "H", "H", "H", "H", "H", "H"],
 "positions": [[-1.208, 1.931, 2.599], [-0.797, 0.903, 2.862], [-0.689, 0.528, 4.282], [-0.49, -0.252, 2.045], [-0.524, -0.052, 0.566], [0.627, 1.072, 0.369], [1.322, 0.398, -0.996], [0.86, 0.536, -2.287], [-0.578, 0.194, -2.226], [-0.868, -1.114, -1.626], [-0.21, -1.204, -0.242], [1.273, -1.229, -0.537], [-0.744, 1.33, 4.721], [-1.307, -1.133, 2.402], [0.431, -0.67, 2.348], [-1.501, 0.463, 0.437], [0.158, 1.922, -0.08], [1.344, 1.29, 1.076], [2.503, 0.694, -0.831], [1.456, -0.089, -2.925], [1.129, 1.504, -2.595], [-0.889, 0.24, -3.405], [-1.156, 0.947, -1.923], [-0.368, -1.924, -2.322], [-2.035, -1.263, -1.509], [-0.477, -2.0, 0.343], [1.954, -1.301, 0.474], [1.693, -1.818, -1.19]],
 "forces": [[-156.5, 496.9, -180.9], [78.0, -441.5, 451.9], [56.5, -197.4, -329.8], [-244.4, -401.0, 53.7], [47.0, 477.4, 271.1], [-233.3, -245.3, -644.1], [697.7, -195.3, 829.7], [-68.5, 50.0, -170.1], [13.8, -107.3, -668.0], [-148.2, -264.5, -15.1], [80.2, -88.3, -234.3], [-9.5, 642.7, 588.4], [-34.1, 235.5, 139.2], [185.3, 218.6, -73.8], [110.6, -43.2, 49.1], [44.8, -54.2, -78.2], [-20.2, 104.2, 54.8], [116.7, 7.9, 163.6], [-248.3, -51.6, -87.2], [-4.2, -69.3, -49.0], [-51.1, 160.1, -85.2], [19.8, -65.8, 233.1], [-194.3, 288.0, 195.7], [-136.0, 115.3, 132.8], [219.6, 4.1, -51.3], [-107.7, -262.0, 77.2], [-164.3, 11.2, -215.2], [151.0, -325.1, -357.7]]}

# C[S@](=O)C[C@](N)(C#N)C(C)(C)C

Energy above the relaxed shape: 142.0 kJ/mol

{"atoms": ["C", "S", "O", "C", "C", "N", "C", "N", "C", "C", "C", "C", "H", "H", "H", "H", "H", "H", "H", "H", "H", "H", "H", "H", "H", "H", "H", "H"],
 "positions": [[1.457, 3.038, -1.065], [0.496, 2.922, 0.418], [1.36, 2.673, 1.623], [-0.473, 1.348, 0.055], [0.131, 0.017, 0.449], [0.29, -0.014, 1.942], [1.493, -0.14, -0.166], [2.621, -0.155, -0.601], [-0.603, -1.233, -0.026], [-2.149, -1.009, 0.44], [-0.567, -1.25, -1.494], [-0.047, -2.474, 0.484], [2.115, 2.158, -1.115], [0.746, 3.074, -1.936], [2.076, 3.97, -0.898], [-1.372, 1.412, 0.584], [-0.642, 1.425, -1.005], [0.807, 0.825, 2.248], [0.802, -0.83, 2.203], [-2.579, -0.268, -0.051], [-2.083, -0.976, 1.496], [-2.563, -2.019, 0.219], [0.445, -1.447, -2.0], [-1.237, -2.132, -1.849], [-1.047, -0.423, -2.023], [-0.589, -3.403, 0.064], [1.003, -2.575, 0.305], [-0.141, -2.57, 1.622]],
 "forces": [[83.6, 5.6, -23.8], [-111.8, -53.2, 136.9], [-10.7, 9.9, -96.8], [148.9, 29.1, -55.4], [251.8, -43.6, 151.3], [-54.2, 115.5, -88.2], [457.8, 82.5, -144.9], [-435.8, -15.7, 163.0], [-308.3, 260.7, 13.2], [390.1, -573.5, 78.4], [-60.3, -232.0, -366.8], [-73.2, -294.9, 245.6], [-12.0, 39.9, -22.9], [80.7, 24.7, 82.3], [-78.0, -94.1, -55.8], [-130.5, 50.1, 77.4], [-25.1, -11.5, -38.7], [-23.5, -56.2, -29.7], [37.1, -37.6, 17.8], [-198.6, 306.8, -183.2], [-38.6, 69.8, 99.2], [-37.8, 87.1, -10.8], [-125.1, 36.3, 99.0], [109.9, 112.6, 53.8], [24.7, 28.7, 35.9], [82.7, 148.9, 47.5], [66.9, -10.6, -46.0], [-10.4, 14.9, -138.1]]}

# CC(=O)O/C=C\[C@H]1C[C@H]1c1ccco1

Energy above the relaxed shape: 61.0 kJ/mol

{"atoms": ["C", "C", "O", "O", "C", "C", "C", "C", "C", "C", "C", "C", "C", "O", "H", "H", "H", "H", "H", "H", "H", "H", "H", "H", "H", "H"],
 "positions": [[4.251, -2.154, -0.476], [3.6, -0.993, -1.028], [3.951, -0.255, -1.943], [2.453, -0.757, -0.338], [1.66, 0.343, -0.663], [0.509, 0.58, 0.004], [0.043, -0.181, 1.072], [-0.724, 0.515, 2.192], [-1.534, -0.319, 1.212], [-2.421, 0.375, 0.331], [-2.937, 1.646, 0.281], [-3.74, 1.734, -0.927], [-3.633, 0.479, -1.516], [-2.832, -0.337, -0.788], [5.158, -2.358, -1.088], [3.603, -3.022, -0.676], [4.487, -2.054, 0.547], [2.029, 0.891, -1.501], [-0.04, 1.454, -0.367], [0.512, -1.071, 1.306], [-0.58, 0.13, 3.195], [-0.756, 1.578, 2.117], [-1.906, -1.24, 1.615], [-2.807, 2.39, 0.973], [-4.308, 2.533, -1.29], [-4.034, 0.053, -2.372]],
 "forces": [[127.8, -209.8, -210.9], [-88.5, 319.0, -146.1], [-13.5, -141.0, 117.5], [-52.3, 1.8, 48.5], [-37.8, -45.8, 26.0], [212.0, 148.6, -274.4], [-341.9, 1.4, 173.1], [30.9, -109.7, -34.1], [151.5, 72.1, 135.1], [-90.3, 74.1, -146.3], [-57.9, -198.2, -205.3], [116.5, -259.0, 32.6], [54.1, 188.5, 183.5], [1.0, 47.3, 57.4], [-42.9, 27.8, 66.5], [9.3, 27.2, 51.4], [8.8, 4.5, 105.0], [1.6, 34.9, -23.0], [7.9, -39.3, 33.0], [105.1, -136.7, 42.7], [-10.8, 3.7, -14.0], [-17.5, 47.8, -5.0], [9.7, -44.3, -4.6], [33.1, 147.8, 148.9], [-54.6, 89.5, -31.6], [-61.1, -52.3, -126.4]]}

# CS/C=C\[C@H](F)C=O

Energy above the relaxed shape: 730.4 kJ/mol

{"atoms": ["C", "S", "C", "C", "C", "F", "C", "O", "H", "H", "H", "H", "H", "H", "H"],
 "positions": [[2.674, -0.503, -0.584], [1.02, -0.699, -0.794], [0.754, -0.169, 0.896], [-0.648, 0.396, 0.967], [-1.44, 0.907, -0.27], [-2.357, 1.841, 0.307], [-2.669, -0.374, -0.462], [-2.225, -1.297, -1.179], [3.15, -1.193, 0.482], [3.544, -0.764, -1.323], [3.143, 0.435, -0.217], [0.968, -0.549, 1.675], [-1.093, 0.525, 1.883], [-1.079, 1.068, -0.974], [-3.557, 0.039, -0.104]],
 "forces": [[802.4, -146.3, 263.8], [-92.4, 9.8, 126.2], [-1049.3, 626.3, -1084.2], [538.9, -74.1, -380.9], [-1274.0, -778.0, 2331.9], [96.0, 72.5, -109.6], [747.8, -21.5, -416.9], [-292.7, 178.8, 254.3], [-153.7, 134.6, -289.6], [-233.3, -17.1, 44.8], [-135.4, 22.6, -36.2], [397.7, -515.7, 950.4], [-104.3, 32.9, 187.2], [966.1, 511.8, -1909.8], [-213.7, -36.6, 68.6]]}

# CN(C)C=C=CC1CC1

Energy above the relaxed shape: 108.0 kJ/mol

{"atoms": ["C", "N", "C", "C", "C", "C", "C", "C", "C", "H", "H", "H", "H", "H", "H", "H", "H", "H", "H", "H", "H", "H"],
 "positions": [[-0.084, -1.82, -1.591], [-0.845, -2.269, -0.533], [-2.273, -2.581, -0.788], [-0.781, -1.433, 0.634], [0.113, -0.44, 0.774], [0.908, 0.63, 0.967], [0.61, 2.006, 0.692], [1.252, 3.046, 1.554], [1.656, 2.944, 0.112], [0.916, -1.715, -1.37], [-0.384, -0.886, -2.032], [-0.145, -2.554, -2.38], [-2.162, -3.403, -1.67], [-2.841, -1.78, -1.245], [-2.732, -3.032, 0.076], [-1.377, -1.711, 1.443], [1.901, 0.333, 1.322], [-0.429, 2.259, 0.303], [0.553, 3.884, 1.828], [1.909, 2.714, 2.322], [1.471, 3.639, -0.593], [2.694, 2.425, 0.053]],
 "forces": [[-84.1, -23.5, -249.5], [-227.5, 31.1, 362.7], [208.4, -236.4, -329.7], [253.7, 104.8, -156.7], [-54.2, 74.1, 10.0], [-39.9, -337.7, -30.1], [-167.3, 162.3, -118.5], [-193.6, 187.5, -19.6], [333.4, -391.1, 281.4], [210.9, 11.5, 90.4], [-46.8, 81.2, -14.8], [-1.8, -30.3, -39.8], [-76.4, 148.9, 197.5], [-17.6, 44.9, 28.3], [-12.0, 4.6, 16.7], [-94.6, -45.0, 101.7], [-2.9, 59.3, 1.6], [131.2, -60.9, 79.9], [102.1, -87.9, -13.4], [42.1, -8.9, 30.6], [-83.2, 206.0, -195.6], [-180.0, 105.5, -32.9]]}

# O=[N+]([O-])c1ccc(-c2ccnc([C@H]3CO3)n2)cc1

Energy above the relaxed shape: 33.5 kJ/mol

{"atoms": ["O", "N", "O", "C", "C", "C", "C", "C", "C", "C", "N", "C", "C", "C", "O", "N", "C", "C", "H", "H", "H", "H", "H", "H", "H", "H", "H"],
 "positions": [[0.966, 0.823, -5.333], [1.77, 0.283, -4.587], [3.004, -0.114, -4.944], [1.357, 0.049, -3.197], [2.242, -0.579, -2.336], [1.842, -0.8, -1.027], [0.581, -0.392, -0.588], [0.141, -0.626, 0.806], [0.689, -1.627, 1.608], [0.196, -1.741, 2.896], [-0.775, -0.956, 3.369], [-1.245, -0.045, 2.516], [-2.336, 0.824, 3.028], [-2.492, 2.193, 2.53], [-3.365, 1.156, 2.097], [-0.831, 0.165, 1.267], [-0.283, 0.25, -1.478], [0.099, 0.469, -2.793], [3.216, -0.876, -2.692], [2.532, -1.274, -0.342], [1.45, -2.299, 1.246], [0.581, -2.492, 3.574], [-2.676, 0.572, 4.024], [-2.943, 2.935, 3.175], [-1.799, 2.541, 1.776], [-1.253, 0.568, -1.127], [-0.556, 0.952, -3.501]],
 "forces": [[81.1, -39.9, 26.7], [312.1, -93.8, -118.2], [-431.1, 139.8, 121.8], [39.8, -7.6, -26.4], [6.4, -3.7, 4.2], [1.5, -0.3, -0.4], [0.5, -0.8, -0.1], [-1.5, 0.3, 0.4], [0.9, -1.0, 1.4], [-1.2, 1.7, -0.5], [2.4, -4.0, 1.0], [-0.2, 3.0, -3.0], [-0.5, 1.0, -0.3], [-1.1, -2.1, 1.3], [0.2, 0.1, -0.2], [-0.9, 0.2, 1.3], [1.9, -0.5, -1.1], [-4.2, 3.1, -7.7], [-3.6, 1.6, -1.3], [-0.7, 0.8, -1.0], [0.0, -0.2, 0.0], [-0.1, 0.0, 0.3], [-0.4, -0.4, 0.6], [-0.1, 0.7, 0.3], [1.4, 0.8, -1.9], [-1.4, 0.6, 0.4], [-1.2, 0.4, 2.1]]}